# Vibrations, calculated (gas phase, harmonic)

## C[C@H]([C@H]1[C@H](OC(F)(F)F)CNC[C@H]1C(=O)O)[C@@H]1CCCCS1, C14H22F3NO3S

Vibrational wavenumbers, cm⁻¹: 24, 32, 36, 42, 48, 75, 93, 101, 136, 143, 172, 178, 202, 225, 236, 268, 290, 308, 324, 335, 345, 346, 362, 375, 402, 437, 454, 463, 491, 519, 525, 558, 615, 628, 649, 659, 685, 697, 709, 749, 799, 810, 822, 831, 854, 870, 885, 900, 918, 934, 970, 971, 982, 1012, 1026, 1037, 1055, 1070, 1077, 1098, 1107, 1121, 1137, 1143, 1159, 1175, 1178, 1184, 1194, 1207, 1225, 1249, 1249, 1263, 1288, 1293, 1297, 1302, 1315, 1327, 1334, 1345, 1345, 1362, 1371, 1380, 1384, 1387, 1395, 1402, 1404, 1423, 1435, 1449, 1470, 1480, 1486, 1489, 1498, 1500, 1514, 1521, 1524, 1790, 3008, 3017, 3022, 3027, 3029, 3036, 3038, 3038, 3052, 3053, 3073, 3076, 3078, 3082, 3096, 3099, 3106, 3124, 3132, 3135, 3532, 3754
Zero-point energy: 960.4 kJ/mol
Entropy at 298.15 K (vibrations below 60 cm^-1 counted as 60): 633.5 J/(mol K)
Rotational constants (GHz): 0.298, 0.211, 0.157

## CC(=O)c1ccc2cc(C=O)oc2c1, C11H8O3

Vibrational wavenumbers, cm⁻¹: 50, 64, 123, 137, 172, 177, 199, 281, 312, 317, 362, 436, 466, 489, 535, 608, 618, 618, 656, 728, 748, 763, 833, 850, 867, 888, 942, 966, 986, 995, 1006, 1047, 1077, 1143, 1152, 1204, 1236, 1279, 1320, 1333, 1385, 1397, 1424, 1456, 1480, 1489, 1518, 1598, 1626, 1662, 1745, 1749, 2977, 3048, 3119, 3168, 3200, 3217, 3220, 3268
Zero-point energy: 429.0 kJ/mol
Entropy at 298.15 K (vibrations below 60 cm^-1 counted as 60): 448.3 J/(mol K)
Rotational constants (GHz): 2.293, 0.337, 0.294

## CN(C/C=C/[C@H]1CN[C@@H]2[C@H]1C[C@H]2C(C)(C)C)c1cnccc1N, C19H30N4

Vibrational wavenumbers, cm⁻¹: 16, 22, 26, 32, 62, 78, 99, 123, 129, 168, 196, 204, 212, 223, 254, 256, 264, 266, 279, 294, 312, 320, 344, 357, 376, 390, 393, 414, 423, 441, 453, 486, 503, 505, 535, 561, 598, 620, 635, 652, 703, 721, 766, 774, 787, 810, 820, 833, 847, 863, 867, 887, 922, 930, 945, 948, 951, 958, 964, 978, 986, 986, 1001, 1012, 1030, 1044, 1045, 1055, 1065, 1077, 1107, 1108, 1127, 1141, 1144, 1155, 1167, 1186, 1200, 1207, 1232, 1234, 1238, 1244, 1252, 1254, 1266, 1277, 1297, 1301, 1306, 1321, 1323, 1327, 1341, 1351, 1361, 1369, 1386, 1390, 1400, 1403, 1408, 1429, 1454, 1458, 1460, 1483, 1489, 1489, 1490, 1493, 1501, 1507, 1511, 1516, 1522, 1528, 1545, 1619, 1632, 1662, 1720, 2958, 2977, 3016, 3021, 3025, 3030, 3032, 3038, 3065, 3076, 3087, 3090, 3097, 3098, 3100, 3100, 3104, 3105, 3110, 3112, 3118, 3136, 3137, 3143, 3169, 3182, 3187, 3513, 3537, 3664
Zero-point energy: 1234.9 kJ/mol
Entropy at 298.15 K (vibrations below 60 cm^-1 counted as 60): 653.8 J/(mol K)
Rotational constants (GHz): 0.583, 0.095, 0.091